**Conformers, computed (isolated molecules, atoms numbered as in the SMILES, hydrogens last, ±0.004 eV)**

C=C(/C=C/C(C)C)CC#N

| conformer | shape | ΔE (eV) |
| --- | --- | --- |
| 1 | C1-C2-C3-C4 -180°; C3-C4-C5-C6 119°; C1-C2-C8-C9 0° | 0.000 |
| 2 | C1-C2-C3-C4 -179°; C3-C4-C5-C6 120°; C1-C2-C8-C9 -114° | 0.025 |
| 3 | C1-C2-C3-C4 179°; C3-C4-C5-C6 -121°; C1-C2-C8-C9 115° | 0.039 |
| 4 | C1-C2-C3-C4 38°; C3-C4-C5-C6 118°; C1-C2-C8-C9 2° | 0.122 |
| 5 | C1-C2-C3-C4 -39°; C3-C4-C5-C6 -2°; C1-C2-C8-C9 -2° | 0.134 |

C=C(/C=C\C(C)C)CC#N

| conformer | shape | ΔE (eV) |
| --- | --- | --- |
| 1 | C1-C2-C3-C4 -47°; C3-C4-C5-C6 110°; C1-C2-C8-C9 -1° | 0.000 |
| 2 | C1-C2-C3-C4 62°; C3-C4-C5-C6 -117°; C1-C2-C8-C9 -116° | 0.020 |
| 3 | C1-C2-C3-C4 -175°; C3-C4-C5-C6 -119°; C1-C2-C8-C9 -115° | 0.025 |
| 4 | C1-C2-C3-C4 -47°; C3-C4-C5-C6 109°; C1-C2-C8-C9 -122° | 0.027 |
| 5 | C1-C2-C3-C4 -180°; C3-C4-C5-C6 -135°; C1-C2-C8-C9 4° | 0.031 |

O=C(/C=C(/O)S)CB(O)O

| conformer | shape | ΔE (eV) |
| --- | --- | --- |
| 1 | O1-C2-C3-C4 0°; C3-C4-O5-H12 180°; C3-C4-S6-H13 0°; O1-C2-C7-B8 -47°; C2-C7-B8-O9 29°; hydrogen bond O9-H···O1 1.94 Å | 0.000 |
| 2 | O1-C2-C3-C4 0°; C3-C4-O5-H12 -179°; C3-C4-S6-H13 0°; O1-C2-C7-B8 -51°; C2-C7-B8-O9 31°; hydrogen bond O9-H···O1 1.96 Å | 0.124 |
| 3 | O1-C2-C3-C4 -163°; C3-C4-O5-H12 3°; C3-C4-S6-H13 -179°; O1-C2-C7-B8 59°; C2-C7-B8-O9 147°; hydrogen bond O10-H···O1 2.01 Å | 0.313 |